Enthalpies of isomers, calculated (gas phase, 298.15 K)

**C11H20N2 (±1 kJ/mol)**

isomer: enthalpy above the lowest of these (kJ/mol)
C1CC[C@@H]2N[C@@H]3CCCN[C@@H]3[C@H]2C1: 0
C1CC[C@@H]2N[C@@H]3CCCN[C@H]3[C@@H]2C1: 1
C1CC[C@@H]2N[C@@H]3CCCN[C@@H]3[C@@H]2C1: 6
C1CC[C@@H]2N[C@@H]3CCCN[C@H]3[C@H]2C1: 20

**C11H9N5O3S (±4 kJ/mol)**

NC(=O)c1[nH]c(C=O)nc1CSc1ccnc(C=O)n1: 0
N#Cn1nncc1C(=O)NCS(=O)(=O)c1ccccc1: 248
NS(=O)(=O)c1cc2[nH]nc(/C=C/c3ccon3)c2cn1: 266
C#Cc1ccc(NS(=O)(=O)c2nnnn2C(C)=O)cc1: 386